**Reaction enthalpies from bond strengths, calculated (gas phase, 298.15 K, bond dissociation enthalpies in kJ/mol, ±2 kJ/mol)**

NCc1cocc1CO + F (hydrogen fluoride) -> NCF + OCc1ccoc1
Broken: C-C in NCc1cocc1CO 448, F-H in F (hydrogen fluoride) 570
Formed: C-F in NCF 475, C-H in OCc1ccoc1 504
ΔH = 1018 - 979 = 39 kJ/mol

FC(F)(F)C=CCl + CCl (chloromethane) -> CF (fluoromethane) + FC(F)(Cl)C=CCl
Broken: F-C in FC(F)(F)C=CCl 481, C-Cl in CCl (chloromethane) 350
Formed: F-C in CF (fluoromethane) 461, C-Cl in FC(F)(Cl)C=CCl 308
ΔH = 831 - 769 = 62 kJ/mol

CCNCC(N)=O + [H][H] (hydrogen) -> CCNCC=O + N (ammonia)
Broken: C-N in CCNCC(N)=O 417, H-H in [H][H] (hydrogen) 435
Formed: C-H in CCNCC=O 369, N-H in N (ammonia) 449
ΔH = 852 - 818 = 34 kJ/mol